Enthalpies of isomers, calculated (isolated molecules, 298.15 K, machine-learned potential, ±0.3 kcal/mol)

C6H10ClNO2:

isomer: relative enthalpy (kcal/mol)
CC(C)/C=N\OC(=O)CCl: 0.5
CC(C)/C=N/OC(=O)CCl: 0.0

C10H11BN6O4:

CC(=O)NNc1nncnc1B(O)O/C=C\c1cocn1: 0.0
CC(=O)NNc1nncnc1B(O)O/C=C/c1cocn1: 3.6

C10H14O:

C=CC/C(=C/[C@@H]1CO1)C1CC1: 0.0
C=CC/C(=C\[C@@H]1CO1)C1CC1: 0.3

C11H14:

C#CC/C(=C\C(=C)C)C1CC1: 0.0
C#CC/C(=C/C(=C)C)C1CC1: 0.7

C4H7BrF2:

C[C@@H](Br)CC(F)F: 0.0
CC[C@@H](Br)C(F)F: 3.0

C11H23N3O5S3:

CS(=O)(=O)C1(S[C@@H]2CCC[C@H](S(N)(=O)=O)CO2)NCCCN1: 1.5
CS(=O)(=O)C1(S[C@@H]2CCC[C@@H](S(N)(=O)=O)CO2)NCCCN1: 0.0